# Reaction energies, calculated (isolated molecules, 298.15 K, ±0.03 eV)

reaction,type,reaction enthalpy (eV),Gibbs energy of reaction (eV)
CC(=O)ONCCO + C → CC + O=CONCCO,exchange of groups with methane,0.458,0.452
CC(=O)ONCCc1ccccc1 + O[N+](=O)[O-] → CC(=O)ONCCc1ccc([N+](=O)[O-])cc1 + O,nitration of the aromatic ring with nitric acid,-1.336,-1.271